**Acidities, computed (gas phase, 298.15 K, machine-learned potential, ±2 kJ/mol)**

CC(=O)CC(=O)N=CC(N)=O

ion formed,atom,deprotonation enthalpy (kJ/mol)
CC(=O)[CH-]C(=O)N=CC(N)=O,C,1375.3
[CH2-]C(=O)CC(=O)N=CC(N)=O,C,1433.2
CC(=O)CC(=O)N=CC([NH-])=O,N,1460.0

O=CC1CCCCCS1

ion formed,atom,deprotonation enthalpy (kJ/mol)
O=C[C-]1CCCCCS1,C,1465.0

CSCNc1cccc(C(F)(F)F)c1

ion formed,atom,deprotonation enthalpy (kJ/mol)
CSC[N-]c1cccc(C(F)(F)F)c1,N,1457.3

CN(CC(F)(F)F)C(=O)CC(C)(C)C

ion formed,atom,deprotonation enthalpy (kJ/mol)
CN(CC(F)(F)F)C(=O)[CH-]C(C)(C)C,C,1520.5

CP(C)NCc1ccccc1N

ion formed,atom,deprotonation enthalpy (kJ/mol)
CP(C)NCc1ccccc1[NH-],N,1505.1
CP(C)[N-]Cc1ccccc1N,N,1516.9